Bond lengths and angles, computed (gas phase, atoms numbered as in the SMILES, hydrogens last)

O/N=C\N1C[C@H](F)CN[C@]1(Br)/C=N\O:

{"bond": "O1-N2", "length_angstrom": 1.410}
{"bond": "N2=C3", "length_angstrom": 1.280}
{"bond": "C3-N4", "length_angstrom": 1.380}
{"bond": "N4-C5", "length_angstrom": 1.462}
{"bond": "C5-C6", "length_angstrom": 1.517}
{"bond": "C6-F7", "length_angstrom": 1.390}
{"bond": "C6-C8", "length_angstrom": 1.524}
{"bond": "C8-N9", "length_angstrom": 1.455}
{"bond": "N9-C10", "length_angstrom": 1.379}
{"bond": "C10-Br11", "length_angstrom": 2.174}
{"bond": "C10-C12", "length_angstrom": 1.501}
{"bond": "C12=N13", "length_angstrom": 1.275}
{"bond": "N13-O14", "length_angstrom": 1.395}
{"bond": "C10-N4", "length_angstrom": 1.423}

{"angle": "O1-N2-C3", "value_degrees": 113.4}
{"angle": "N2-C3-N4", "value_degrees": 130.9}
{"angle": "C3-N4-C5", "value_degrees": 125.0}
{"angle": "C3-N4-C10", "value_degrees": 119.2}
{"angle": "C5-N4-C10", "value_degrees": 115.3}
{"angle": "N4-C5-C6", "value_degrees": 109.1}
{"angle": "C5-C6-F7", "value_degrees": 107.7}
{"angle": "C5-C6-C8", "value_degrees": 109.0}
{"angle": "F7-C6-C8", "value_degrees": 110.1}
{"angle": "C6-C8-N9", "value_degrees": 109.4}
{"angle": "C8-N9-C10", "value_degrees": 114.4}
{"angle": "N9-C10-Br11", "value_degrees": 110.5}
{"angle": "N9-C10-C12", "value_degrees": 115.6}
{"angle": "N9-C10-N4", "value_degrees": 109.3}

O/N=C/N1C[C@H]2CCCS[C@@H]2[C@@H]1NC[C@H]1CCC[C@@]1(F)Cl:

{"bond": "O1-N2", "length_angstrom": 1.420}
{"bond": "N2=C3", "length_angstrom": 1.281}
{"bond": "C3-N4", "length_angstrom": 1.368}
{"bond": "N4-C5", "length_angstrom": 1.464}
{"bond": "C5-C6", "length_angstrom": 1.523}
{"bond": "C6-C7", "length_angstrom": 1.517}
{"bond": "C7-C8", "length_angstrom": 1.529}
{"bond": "C8-C9", "length_angstrom": 1.525}
{"bond": "C9-S10", "length_angstrom": 1.815}
{"bond": "S10-C11", "length_angstrom": 1.800}
{"bond": "C11-C12", "length_angstrom": 1.527}
{"bond": "C12-N13", "length_angstrom": 1.442}
{"bond": "N13-C14", "length_angstrom": 1.462}
{"bond": "C14-C15", "length_angstrom": 1.528}
{"bond": "C15-C16", "length_angstrom": 1.541}
{"bond": "C16-C17", "length_angstrom": 1.550}
{"bond": "C17-C18", "length_angstrom": 1.538}
{"bond": "C18-C19", "length_angstrom": 1.512}
{"bond": "C19-F20", "length_angstrom": 1.381}
{"bond": "C19-Cl21", "length_angstrom": 1.783}
{"bond": "C12-N4", "length_angstrom": 1.475}
{"bond": "C19-C15", "length_angstrom": 1.525}
{"bond": "C11-C6", "length_angstrom": 1.527}

{"angle": "O1-N2-C3", "value_degrees": 108.7}
{"angle": "N2-C3-N4", "value_degrees": 121.1}
{"angle": "C3-N4-C5", "value_degrees": 118.5}
{"angle": "C3-N4-C12", "value_degrees": 120.1}
{"angle": "C5-N4-C12", "value_degrees": 112.5}
{"angle": "N4-C5-C6", "value_degrees": 103.3}
{"angle": "C5-C6-C7", "value_degrees": 116.6}
{"angle": "C5-C6-C11", "value_degrees": 101.5}
{"angle": "C7-C6-C11", "value_degrees": 111.8}
{"angle": "C6-C7-C8", "value_degrees": 111.2}
{"angle": "C7-C8-C9", "value_degrees": 113.2}
{"angle": "C8-C9-S10", "value_degrees": 113.4}
{"angle": "C9-S10-C11", "value_degrees": 94.6}
{"angle": "S10-C11-C12", "value_degrees": 115.9}

O/N=C/N1C[C@H]2CCCS[C@@H]2[C@@H]1NC[C@@H]1CCC[C@]1(F)Cl:

{"bond": "O1-N2", "length_angstrom": 1.423}
{"bond": "N2=C3", "length_angstrom": 1.282}
{"bond": "C3-N4", "length_angstrom": 1.362}
{"bond": "N4-C5", "length_angstrom": 1.464}
{"bond": "C5-C6", "length_angstrom": 1.526}
{"bond": "C6-C7", "length_angstrom": 1.516}
{"bond": "C7-C8", "length_angstrom": 1.529}
{"bond": "C8-C9", "length_angstrom": 1.524}
{"bond": "C9-S10", "length_angstrom": 1.814}
{"bond": "S10-C11", "length_angstrom": 1.800}
{"bond": "C11-C12", "length_angstrom": 1.527}
{"bond": "C12-N13", "length_angstrom": 1.451}
{"bond": "N13-C14", "length_angstrom": 1.453}
{"bond": "C14-C15", "length_angstrom": 1.519}
{"bond": "C15-C16", "length_angstrom": 1.544}
{"bond": "C16-C17", "length_angstrom": 1.529}
{"bond": "C17-C18", "length_angstrom": 1.525}
{"bond": "C18-C19", "length_angstrom": 1.516}
{"bond": "C19-F20", "length_angstrom": 1.378}
{"bond": "C19-Cl21", "length_angstrom": 1.784}
{"bond": "C12-N4", "length_angstrom": 1.458}
{"bond": "C19-C15", "length_angstrom": 1.548}
{"bond": "C11-C6", "length_angstrom": 1.527}

{"angle": "O1-N2-C3", "value_degrees": 108.5}
{"angle": "N2-C3-N4", "value_degrees": 121.4}
{"angle": "C3-N4-C5", "value_degrees": 119.9}
{"angle": "C3-N4-C12", "value_degrees": 121.3}
{"angle": "C5-N4-C12", "value_degrees": 112.3}
{"angle": "N4-C5-C6", "value_degrees": 103.3}
{"angle": "C5-C6-C7", "value_degrees": 116.4}
{"angle": "C5-C6-C11", "value_degrees": 101.3}
{"angle": "C7-C6-C11", "value_degrees": 112.3}
{"angle": "C6-C7-C8", "value_degrees": 110.9}
{"angle": "C7-C8-C9", "value_degrees": 113.0}
{"angle": "C8-C9-S10", "value_degrees": 113.6}
{"angle": "C9-S10-C11", "value_degrees": 95.4}
{"angle": "S10-C11-C12", "value_degrees": 116.7}

O/N=C/N1CC[C@H](/C=C/[C@@H]2SC[C@H]3CCCCC[C@H]32)O1:

{"bond": "O1-N2", "length_angstrom": 1.410}
{"bond": "N2=C3", "length_angstrom": 1.274}
{"bond": "C3-N4", "length_angstrom": 1.400}
{"bond": "N4-C5", "length_angstrom": 1.460}
{"bond": "C5-C6", "length_angstrom": 1.531}
{"bond": "C6-C7", "length_angstrom": 1.545}
{"bond": "C7-C8", "length_angstrom": 1.493}
{"bond": "C8=C9", "length_angstrom": 1.333}
{"bond": "C9-C10", "length_angstrom": 1.491}
{"bond": "C10-S11", "length_angstrom": 1.830}
{"bond": "S11-C12", "length_angstrom": 1.821}
{"bond": "C12-C13", "length_angstrom": 1.528}
{"bond": "C13-C14", "length_angstrom": 1.532}
{"bond": "C14-C15", "length_angstrom": 1.528}
{"bond": "C15-C16", "length_angstrom": 1.526}
{"bond": "C16-C17", "length_angstrom": 1.529}
{"bond": "C17-C18", "length_angstrom": 1.529}
{"bond": "C18-C19", "length_angstrom": 1.534}
{"bond": "C7-O20", "length_angstrom": 1.444}
{"bond": "O20-N4", "length_angstrom": 1.423}
{"bond": "C19-C10", "length_angstrom": 1.536}
{"bond": "C19-C13", "length_angstrom": 1.533}

{"angle": "O1-N2-C3", "value_degrees": 109.5}
{"angle": "N2-C3-N4", "value_degrees": 121.3}
{"angle": "C3-N4-C5", "value_degrees": 116.3}
{"angle": "C3-N4-O20", "value_degrees": 109.0}
{"angle": "C5-N4-O20", "value_degrees": 103.6}
{"angle": "N4-C5-C6", "value_degrees": 104.0}
{"angle": "C5-C6-C7", "value_degrees": 102.5}
{"angle": "C6-C7-C8", "value_degrees": 114.2}
{"angle": "C6-C7-O20", "value_degrees": 105.5}
{"angle": "C8-C7-O20", "value_degrees": 109.2}
{"angle": "C7-C8-C9", "value_degrees": 125.2}
{"angle": "C8-C9-C10", "value_degrees": 123.3}
{"angle": "C9-C10-S11", "value_degrees": 110.8}
{"angle": "C9-C10-C19", "value_degrees": 113.3}